Calculated positions (Å), relaxed positions (Å), forces (eV/Å, ±0.009) and work on the way back, half of force times distance (eV), a distorted molecule. Atoms in the order of the SMILES, hydrogens last

## OB(O)COCOCCCl

| atom | x (Å) | y (Å) | z (Å) | x0 (Å) | y0 (Å) | z0 (Å) | Fx (eV/Å) | Fy (eV/Å) | Fz (eV/Å) | work (eV) |
| --- | --- | --- | --- | --- | --- | --- | --- | --- | --- | --- |
| O1 | 0.872 | -2.154 | -2.393 | 0.872 | -2.154 | -2.393 | 0.014 | 0.008 | -0.010 | 0.000 |
| B2 | -0.207 | -2.456 | -1.626 | -0.207 | -2.456 | -1.626 | -0.014 | 0.024 | 0.016 | 0.000 |
| O3 | -0.686 | -3.725 | -1.579 | -0.686 | -3.725 | -1.579 | 0.002 | -0.027 | -0.014 | 0.000 |
| C4 | -0.928 | -1.337 | -0.775 | -0.928 | -1.337 | -0.775 | 0.043 | -0.013 | -0.018 | 0.000 |
| O5 | -0.227 | -0.106 | -0.988 | -0.227 | -0.106 | -0.988 | -0.024 | -0.003 | -0.054 | 0.000 |
| C6 | -0.798 | 0.977 | -0.319 | -0.798 | 0.977 | -0.319 | 0.489 | -0.022 | 0.227 | 0.000 |
| O7 | -0.707 | 0.868 | 1.073 | -0.707 | 0.868 | 1.073 | 0.110 | -0.450 | 1.128 | 0.000 |
| C8 | 0.624 | 0.970 | 1.673 | 0.612 | 1.045 | 1.566 | -0.483 | 5.526 | -8.641 | 0.672 |
| C9 | 0.825 | 2.502 | 1.922 | 0.825 | 2.502 | 1.922 | -0.003 | -1.197 | 0.802 | 0.000 |
| Cl10 | 2.479 | 2.729 | 2.545 | 2.479 | 2.729 | 2.545 | 0.117 | 0.140 | 0.065 | 0.000 |
| H11 | 1.075 | -1.217 | -2.316 | 1.075 | -1.217 | -2.316 | -0.005 | -0.012 | 0.001 | 0.000 |
| H12 | -0.180 | -4.321 | -2.135 | -0.180 | -4.321 | -2.135 | -0.005 | 0.013 | 0.013 | 0.000 |
| H13 | -1.974 | -1.225 | -1.082 | -1.974 | -1.225 | -1.082 | -0.013 | 0.002 | -0.004 | 0.000 |
| H14 | -0.936 | -1.589 | 0.287 | -0.936 | -1.589 | 0.287 | -0.005 | -0.004 | 0.018 | 0.000 |
| H15 | -1.865 | 1.047 | -0.538 | -1.865 | 1.047 | -0.538 | 0.017 | 0.007 | 0.085 | 0.000 |
| H16 | -0.269 | 1.860 | -0.685 | -0.269 | 1.860 | -0.685 | 0.017 | 0.006 | -0.030 | 0.000 |
| H17 | 0.714 | 0.428 | 2.457 | 0.714 | 0.428 | 2.457 | 0.341 | -3.563 | 5.116 | 0.000 |
| H18 | 1.350 | 0.713 | 0.834 | 1.350 | 0.713 | 0.834 | -0.559 | -0.174 | 1.399 | 0.000 |
| H19 | 0.134 | 2.815 | 2.698 | 0.134 | 2.815 | 2.698 | 0.007 | 0.155 | 0.019 | 0.000 |
| H20 | 0.714 | 3.147 | 1.055 | 0.714 | 3.147 | 1.055 | -0.042 | -0.415 | -0.119 | 0.000 |

Sum of the work: 0.672 eV. Energy above the relaxed shape: 0.614 eV